Acidities, calculated (gas phase, 298.15 K, machine-learned potential, ±0.02 eV):

C=CCC(=NC)OC(C)=O

ion formed: atom; deprotonation enthalpy (eV)
C=CCC(=NC)OC([CH2-])=O: C; 15.733

C=CCC(CCC#N)=NC

C=CCC(C[CH-]C#N)=NC: C; 15.976